Deprotonation enthalpies, calculated (gas phase, 298.15 K, machine-learned potential, ±0.5 kcal/mol)

Fc1c[nH]nn1

| ion formed | atom | deprotonation enthalpy (kcal/mol) |
| --- | --- | --- |
| Fc1c[n-]nn1 | N | 335.4 |

COC(=N)CS(C)=O

| ion formed | atom | deprotonation enthalpy (kcal/mol) |
| --- | --- | --- |
| COC(=N)[CH-]S(C)=O | C | 355.3 |
| [CH2-]S(=O)CC(=N)OC | C | 366.8 |

C#CC1CC(=O)OC1=O

| ion formed | atom | deprotonation enthalpy (kcal/mol) |
| --- | --- | --- |
| C#C[C-]1CC(=O)OC1=O | C | 332.1 |
| C#CC1[CH-]C(=O)OC1=O | C | 344.7 |
| [C-]#CC1CC(=O)OC1=O | C | 362.7 |

CC(C)(C)CSSCS

| ion formed | atom | deprotonation enthalpy (kcal/mol) |
| --- | --- | --- |
| CC(C)(C)CSSC[S-] | S | 340.4 |

OCCc1ccno1

| ion formed | atom | deprotonation enthalpy (kcal/mol) |
| --- | --- | --- |
| [O-]CCc1ccno1 | O | 365.1 |

NCC1=CCC1

| ion formed | atom | deprotonation enthalpy (kcal/mol) |
| --- | --- | --- |
| [NH-]CC1=CCC1 | N | 394.0 |